# Deprotonation enthalpies of CSC(O)C=CC(C)=O, computed (gas phase, 298.15 K, ±2 kJ/mol)

ion formed: atom; deprotonation enthalpy (kJ/mol)
[CH2-]C(=O)C=CC(O)SC: C; 1444